Enthalpies of isomers (computed, gas phase, 298.15 K)

**C13H23NS (±3 kJ/mol)**

isomer,enthalpy above the lowest of these (kJ/mol)
N[C@H]1CCC[C@@H]2CCC[C@]23CSCC[C@H]13,0
C1CC[C@H]2[C@@H]3NCCCC[C@H]3S[C@H]2CC1,13

**C15H17F3 (±1.2 kJ/mol)**

isomer,enthalpy above the lowest of these (kJ/mol)
C=C(/C=C/C(C)(C)C)c1ccc(C(F)(F)F)cc1,0
C=C(/C=C\C(C)(C)C)c1ccc(C(F)(F)F)cc1,27

**C16H18N4O3S (±1.4 kJ/mol)**

isomer,enthalpy above the lowest of these (kJ/mol)
CS(=O)(=O)[C@H](NO)[C@@H](c1ccc2nc[nH]c2c1)c1ccccc1N,0
CS(=O)(=O)[C@H](NO)[C@H](c1ccc2nc[nH]c2c1)c1ccccc1N,14

**C13H24N2 (±1 kJ/mol)**

isomer,enthalpy above the lowest of these (kJ/mol)
C1C[C@H]2CNC[C@H]3NCCC[C@H]3C[C@@H]2C1,0
C1C[C@H]2CNC[C@@H]3NCCC[C@H]3C[C@H]2C1,1
C1C[C@H]2CNC[C@H]3NCCC[C@H]3C[C@H]2C1,7
C1C[C@H]2CNC[C@H]3NCCC[C@@H]3C[C@H]2C1,13

**C3H4BrNO3 (±1.5 kJ/mol)**

isomer,enthalpy above the lowest of these (kJ/mol)
CC(=O)N(Br)C(=O)O,0
O=C[C@H](NBr)C(=O)O,91
O=C(CBr)O/N=C\O,150
O=C(CO)O/N=C\Br,190
O=NOCC(=O)CBr,293
O=C(CBr)C[N+](=O)[O-],298
O=[N+]([O-])C/C(O)=C/Br,322
O=[N+]([O-])/C=C/OCBr,375

**C13H14O4 (±1.1 kJ/mol)**

isomer,enthalpy above the lowest of these (kJ/mol)
C=C(CO/C=C/C(=O)OC)Oc1ccccc1,0
C=C(CO/C=C\C(=O)OC)Oc1ccccc1,17